## Enthalpies of isomers, calculated (isolated molecules, 298.15 K, machine-learned potential, ±0.011 eV)

### C6H9FS

isomer,ΔH relative to the lowest isomer listed (eV)
C=CCS/C=C/CF,0.017
C=CCS/C=C\CF,0.000

### C12H14O3

isomer,ΔH relative to the lowest isomer listed (eV)
CO/C=C\C(=O)OCc1ccc(C)cc1,0.236
CO/C=C/C(=O)OCc1ccc(C)cc1,0.000

### C10H16FN5O2

isomer,ΔH relative to the lowest isomer listed (eV)
N[C@H]1CCCN[C@@H]1NC(=O)c1c(NO)c[nH]c1F,0.002
N[C@H]1CCCN[C@H]1NC(=O)c1c(NO)c[nH]c1F,0.000